**Electron affinities of radicals (calculated, isolated molecules, 298.15 K, ±2 kJ/mol)**

radical	anion	electron affinity (kJ/mol)
CN(C)C1CC[C](C(N)=O)C1	CN(C)C1CC[C-](C(N)=O)C1	117.2
CN(C)C1=CC1[CH]C(=O)O	CN(C)C1=CC1[CH-]C(=O)O	153.6
CN(C)CC[CH]C(=O)O	CN(C)CC[CH-]C(=O)O	168.0
COC(=O)[CH]CCCCC(=O)O	COC(=O)[CH-]CCCCC(=O)O	175.4
COC(=O)CCCC[CH]C(=O)O	COC(=O)CCCC[CH-]C(=O)O	178.3
N#C[CH]NC(=O)C(CF)C(F)(F)F	N#C[CH-]NC(=O)C(CF)C(F)(F)F	208.0
[O]Cc1cccc(C=CCc2ccccc2)c1	[O-]Cc1cccc(C=CCc2ccccc2)c1	214.2
N#C[C](N)C(=O)NC[N+](=O)[O-]	N#C[C-](N)C(=O)NC[N+](=O)[O-]	225.5
CN(C)C1CCC(C([NH])=O)C1	CN(C)C1CCC(C([NH-])=O)C1	280.6
N#CCNC(=O)[C](CF)C(F)(F)F	N#CCNC(=O)[C-](CF)C(F)(F)F	321.7
CN(C)CCCC([O])=O	CN(C)CCCC(=O)[O-]	321.9
C#Cn1nnc(OC(C(C)C)(n2cnnn2)S([CH2])(=O)=O)n1	C#Cn1nnc(OC(C(C)C)(n2cnnn2)S([CH2-])(=O)=O)n1	323.2
CN(C)C1=CC1CC([O])=O	CN(C)C1=CC1CC(=O)[O-]	325.8
COC(=O)CCCCCC([O])=O	COC(=O)CCCCCC(=O)[O-]	337.7
N#CC[N]C(=O)C(CF)C(F)(F)F	N#CC[N-]C(=O)C(CF)C(F)(F)F	393.1
N#CC(N)C(=O)[N]C[N+](=O)[O-]	N#CC(N)C(=O)[N-]C[N+](=O)[O-]	405.5
[C]#Cn1nnc(OC(C(C)C)(n2cnnn2)S(C)(=O)=O)n1	[C-]#Cn1nnc(OC(C(C)C)(n2cnnn2)S(C)(=O)=O)n1	418.4